**Geometry and vibrations (calculated, isolated molecules, Å, at the energy minimum)**

**CC(=O)/C=C(/C)c1ccc([N+](=O)[O-])cc1, C11H11NO3**

Vibrational wavenumbers, cm⁻¹: 20, 29, 48, 58, 128, 130, 147, 158, 204, 215, 252, 275, 326, 396, 412, 421, 514, 534, 552, 588, 614, 643, 650, 706, 762, 772, 847, 857, 868, 873, 912, 959, 982, 993, 1034, 1042, 1044, 1063, 1107, 1121, 1134, 1197, 1204, 1261, 1314, 1338, 1386, 1391, 1408, 1414, 1432, 1473, 1483, 1484, 1492, 1534, 1581, 1644, 1651, 1679, 1756, 3034, 3040, 3097, 3109, 3135, 3157, 3167, 3190, 3198, 3235, 3236
Zero-point energy: 5.462 eV
Entropy at 298.15 K (vibrations below 60 cm^-1 counted as 60): 505.5 J/(mol K)
Rotational constants (GHz): 1.245, 0.311, 0.278

26
CC(=O)/C=C(/C)c1ccc([N+](=O)[O-])cc1 C11H11NO3
C -0.57 -2.57 3.06
C -0.26 -1.67 1.89
O 0.85 -1.21 1.73
C -1.39 -1.42 0.96
C -1.37 -0.61 -0.10
C -2.56 -0.49 -1.01
C -0.21 0.24 -0.48
C 0.49 -0.01 -1.66
C 1.54 0.80 -2.04
C 1.87 1.88 -1.25
N 2.97 2.75 -1.66
O 3.57 2.48 -2.69
O 3.24 3.71 -0.94
C 1.18 2.18 -0.08
C 0.14 1.35 0.30
H -1.40 -2.15 3.64
H -0.90 -3.55 2.70
H 0.30 -2.68 3.69
H -2.30 -1.98 1.16
H -2.91 0.54 -1.03
H -3.37 -1.14 -0.69
H -2.28 -0.75 -2.03
H 0.22 -0.87 -2.27
H 2.11 0.61 -2.94
H 1.47 3.03 0.51
H -0.40 1.55 1.22

**CC(C)c1cc2ccc(O)cc2o1, C11H12O2**

Vibrational wavenumbers, cm⁻¹: 47, 72, 137, 162, 222, 236, 252, 281, 314, 320, 348, 421, 421, 449, 469, 516, 608, 635, 671, 698, 753, 783, 794, 820, 836, 861, 898, 936, 941, 950, 975, 982, 1069, 1135, 1138, 1142, 1160, 1198, 1218, 1232, 1307, 1319, 1336, 1340, 1360, 1393, 1401, 1421, 1485, 1494, 1499, 1509, 1518, 1542, 1645, 1653, 1679, 3039, 3040, 3051, 3117, 3121, 3122, 3126, 3169, 3200, 3224, 3256, 3847
Zero-point energy: 5.599 eV
Entropy at 298.15 K (vibrations below 60 cm^-1 counted as 60): 440.8 J/(mol K)
Rotational constants (GHz): 2.158, 0.431, 0.389

25
CC(C)c1cc2ccc(O)cc2o1 C11H12O2
C 2.12 2.38 -0.74
C 2.26 1.11 0.10
C 2.48 1.46 1.58
C 1.08 0.22 -0.07
C 0.95 -1.04 -0.55
C -0.46 -1.36 -0.47
C -1.26 -2.45 -0.78
C -2.63 -2.37 -0.55
C -3.19 -1.21 -0.00
O -4.54 -1.11 0.24
C -2.42 -0.10 0.32
C -1.06 -0.22 0.07
O -0.13 0.74 0.32
H 1.98 2.14 -1.79
H 3.01 3.00 -0.64
H 1.26 2.96 -0.41
H 3.12 0.54 -0.26
H 1.63 2.03 1.96
H 2.59 0.56 2.18
H 3.38 2.06 1.69
H 1.75 -1.66 -0.91
H -0.84 -3.35 -1.21
H -3.27 -3.20 -0.78
H -4.96 -1.93 -0.03
H -2.86 0.79 0.74

**CN(C)CO/C=C/Oc1ccccc1, C11H15NO2**

Vibrational wavenumbers, cm⁻¹: 29, 34, 40, 78, 130, 144, 182, 226, 232, 248, 261, 341, 358, 398, 420, 427, 462, 512, 542, 594, 622, 686, 703, 767, 802, 836, 845, 871, 906, 933, 940, 980, 998, 1016, 1044, 1062, 1077, 1098, 1115, 1124, 1153, 1171, 1186, 1187, 1221, 1237, 1274, 1320, 1332, 1339, 1354, 1358, 1367, 1416, 1445, 1472, 1489, 1492, 1502, 1514, 1520, 1529, 1531, 1639, 1650, 1716, 2998, 3000, 3017, 3072, 3085, 3086, 3124, 3126, 3184, 3191, 3195, 3204, 3210, 3210, 3214
Zero-point energy: 6.659 eV
Entropy at 298.15 K (vibrations below 60 cm^-1 counted as 60): 492.2 J/(mol K)
Rotational constants (GHz): 2.164, 0.234, 0.219

29
CN(C)CO/C=C/Oc1ccccc1 C11H15NO2
C -1.18 4.11 -1.59
N -1.17 2.75 -2.09
C -0.36 2.61 -3.29
C -0.86 1.79 -1.09
O 0.49 1.97 -0.61
C 0.89 1.11 0.34
C 0.17 0.14 0.91
O 0.72 -0.56 1.96
C 0.65 -1.93 1.89
C 0.38 -2.63 0.73
C 0.34 -4.02 0.76
C 0.58 -4.71 1.94
C 0.86 -3.99 3.10
C 0.90 -2.61 3.09
H -0.18 4.48 -1.33
H -1.82 4.17 -0.71
H -1.60 4.76 -2.36
H -0.77 3.24 -4.07
H -0.39 1.58 -3.63
H 0.69 2.89 -3.12
H -0.94 0.79 -1.50
H -1.54 1.91 -0.24
H 1.91 1.28 0.66
H -0.85 -0.11 0.66
H 0.22 -2.10 -0.20
H 0.13 -4.56 -0.15
H 0.55 -5.79 1.96
H 1.05 -4.52 4.03
H 1.11 -2.04 3.98

**C#CN(C(=O)C1CCCCC1)c1cccnc1, C14H16N2O**

Vibrational wavenumbers, cm⁻¹: 32, 40, 63, 72, 104, 134, 152, 176, 230, 244, 274, 304, 361, 368, 410, 421, 439, 444, 466, 506, 521, 535, 586, 626, 672, 685, 715, 720, 789, 803, 810, 822, 864, 903, 910, 938, 940, 949, 967, 1001, 1039, 1045, 1054, 1064, 1073, 1095, 1123, 1137, 1146, 1174, 1205, 1217, 1234, 1267, 1281, 1291, 1304, 1316, 1334, 1353, 1368, 1372, 1377, 1389, 1392, 1419, 1463, 1487, 1491, 1494, 1498, 1511, 1517, 1628, 1635, 1767, 2200, 3018, 3019, 3024, 3026, 3044, 3050, 3078, 3079, 3082, 3087, 3096, 3178, 3181, 3207, 3237, 3468
Zero-point energy: 7.478 eV
Entropy at 298.15 K (vibrations below 60 cm^-1 counted as 60): 517.5 J/(mol K)
Rotational constants (GHz): 1.207, 0.245, 0.224

33
C#CN(C(=O)C1CCCCC1)c1cccnc1 C14H16N2O
C 0.34 2.29 -1.93
C -0.27 1.63 -1.13
N -1.00 0.89 -0.26
C -0.39 -0.04 0.60
O -1.05 -0.64 1.42
C 1.08 -0.27 0.38
C 1.72 -0.87 1.63
C 3.21 -1.13 1.39
C 3.43 -2.03 0.19
C 2.77 -1.45 -1.06
C 1.29 -1.20 -0.83
C -2.40 1.19 -0.16
C -3.35 0.19 -0.02
C -4.68 0.56 0.05
C -5.01 1.91 -0.02
N -4.10 2.88 -0.15
C -2.82 2.51 -0.22
H 0.89 2.86 -2.63
H 1.56 0.69 0.16
H 1.57 -0.21 2.48
H 1.21 -1.81 1.87
H 3.71 -0.17 1.23
H 3.65 -1.56 2.29
H 4.50 -2.18 0.02
H 3.00 -3.02 0.40
H 3.26 -0.51 -1.32
H 2.90 -2.13 -1.91
H 0.83 -0.76 -1.72
H 0.77 -2.14 -0.63
H -3.06 -0.85 0.03
H -5.46 -0.18 0.16
H -6.04 2.23 0.04
H -2.09 3.31 -0.33